Bonds broken and formed (calculated, isolated molecules, 298.15 K, bond dissociation enthalpies in kJ/mol, from a machine-learned potential, ±2 kJ/mol):

COC(=O)CC(O)CF + hydrogen fluoride (F) → fluorine (FF) + COC(=O)CC(C)O
Broken: F-C in COC(=O)CC(O)CF 473.9, F-H in hydrogen fluoride (F) 570.3
Formed: F-F in fluorine (FF) 160.4, C-H in COC(=O)CC(C)O 430.6
ΔH = 1044.2 - 591.0 = 453.2 kJ/mol

COCC(O)CBr + methane (C) → ethane (CC) + OCC(O)CBr
Broken: C-O in COCC(O)CBr 354.4, C-H in methane (C) 438.0
Formed: C-C in ethane (CC) 376.5, O-H in OCC(O)CBr 447.5
ΔH = 792.4 - 824.0 = -31.6 kJ/mol

COCC(O)CN(C)C + water (O) → COCO + CN(C)CCO
Broken: C-C in COCC(O)CN(C)C 343.0, O-H in water (O) 496.4
Formed: C-O in COCO 408.7, C-H in CN(C)CCO 390.7
ΔH = 839.4 - 799.4 = 40.0 kJ/mol

COCC(O)COC + hydrogen ([H][H]) → COCC(O)CO + methane (C)
Broken: O-C in COCC(O)COC 348.9, H-H in hydrogen ([H][H]) 435.4
Formed: O-H in COCC(O)CO 446.5, C-H in methane (C) 438.0
ΔH = 784.3 - 884.5 = -100.2 kJ/mol